Bond lengths and angles, computed (isolated molecules, atoms numbered as in the SMILES, hydrogens last)

CC(C)C[C@@](CC(F)(F)F)(O[C@@H](C)/C=N\O)c1cnoc1Cl:

bond: length (Å)
- C1-C2: 1.526
- C2-C3: 1.526
- C2-C4: 1.536
- C4-C5: 1.535
- C5-C6: 1.543
- C6-C7: 1.510
- C7-F8: 1.340
- C7-F9: 1.340
- C7-F10: 1.338
- C5-O11: 1.433
- O11-C12: 1.427
- C12-C13: 1.516
- C12-C14: 1.506
- C14=N15: 1.275
- N15-O16: 1.408
- C5-C17: 1.512
- C17:C18: 1.424
- C18:N19: 1.306
- N19:O20: 1.396
- O20:C21: 1.335
- C21-Cl22: 1.691
- C21:C17: 1.361
- C1-H23: 1.092
- C1-H24: 1.090
- C1-H25: 1.089
- C2-H26: 1.093
- C3-H27: 1.092
- C3-H28: 1.086
- C3-H29: 1.091
- C4-H30: 1.091
- C4-H31: 1.091
- C6-H32: 1.089
- C6-H33: 1.090
- C12-H34: 1.088
- C13-H35: 1.088
- C13-H36: 1.089
- C13-H37: 1.089
- C14-H38: 1.085
- O16-H39: 0.960
- C18-H40: 1.076

angle: value (degrees)
- C1-C2-C3: 109.5
- C1-C2-C4: 109.3
- C3-C2-C4: 112.2
- C2-C4-C5: 117.2
- C4-C5-C6: 113.2
- C4-C5-O11: 105.0
- C4-C5-C17: 109.4
- C6-C5-O11: 108.2
- C6-C5-C17: 111.0
- O11-C5-C17: 109.9
- C5-C6-C7: 118.3
- C6-C7-F8: 113.5
- C6-C7-F9: 109.7
- C6-C7-F10: 112.9

CC(C)C[C@@](CC(F)(F)F)(O[C@H](C)/C=N/O)c1cnoc1Cl:

bond: length (Å)
- C1-C2: 1.525
- C2-C3: 1.526
- C2-C4: 1.533
- C4-C5: 1.535
- C5-C6: 1.545
- C6-C7: 1.510
- C7-F8: 1.336
- C7-F9: 1.342
- C7-F10: 1.338
- C5-O11: 1.443
- O11-C12: 1.427
- C12-C13: 1.516
- C12-C14: 1.498
- C14=N15: 1.273
- N15-O16: 1.397
- C5-C17: 1.508
- C17:C18: 1.423
- C18:N19: 1.306
- N19:O20: 1.395
- O20:C21: 1.338
- C21-Cl22: 1.691
- C21:C17: 1.359
- C1-H23: 1.090
- C1-H24: 1.092
- C1-H25: 1.087
- C2-H26: 1.093
- C3-H27: 1.090
- C3-H28: 1.090
- C3-H29: 1.092
- C4-H30: 1.093
- C4-H31: 1.089
- C6-H32: 1.091
- C6-H33: 1.090
- C12-H34: 1.091
- C13-H35: 1.089
- C13-H36: 1.088
- C13-H37: 1.089
- C14-H38: 1.087
- O16-H39: 0.960
- C18-H40: 1.076

angle: value (degrees)
- C1-C2-C3: 109.5
- C1-C2-C4: 114.2
- C3-C2-C4: 108.5
- C2-C4-C5: 117.5
- C4-C5-C6: 111.6
- C4-C5-O11: 111.7
- C4-C5-C17: 112.3
- C6-C5-O11: 107.9
- C6-C5-C17: 110.9
- O11-C5-C17: 102.0
- C5-C6-C7: 119.6
- C6-C7-F8: 113.4
- C6-C7-F9: 108.8
- C6-C7-F10: 113.6

C=C[C@@H](S/C=C\C=O)[C@@H]1CO1:

bond: length (Å)
- C1=C2: 1.332
- C2-C3: 1.491
- C3-S4: 1.838
- S4-C5: 1.725
- C5=C6: 1.350
- C6-C7: 1.454
- C7=O8: 1.219
- C3-C9: 1.507
- C9-C10: 1.459
- C10-O11: 1.434
- O11-C9: 1.423
- C1-H12: 1.082
- C1-H13: 1.080
- C2-H14: 1.085
- C3-H15: 1.091
- C5-H16: 1.083
- C6-H17: 1.081
- C7-H18: 1.101
- C9-H19: 1.086
- C10-H20: 1.082
- C10-H21: 1.083

angle: value (degrees)
- C1-C2-C3: 123.6
- C2-C3-S4: 112.2
- C2-C3-C9: 111.6
- S4-C3-C9: 105.2
- C3-S4-C5: 99.0
- S4-C5-C6: 125.2
- C5-C6-C7: 121.9
- C6-C7-O8: 122.9
- C3-C9-C10: 120.9
- C3-C9-O11: 115.4
- C10-C9-O11: 59.6
- C9-C10-O11: 58.9
- C10-O11-C9: 61.4

CNc1n[nH]c(B(O)O)c1CSc1cc2c(cn1)CCCC2:

bond: length (Å)
- C1-N2: 1.453
- N2-C3: 1.387
- C3:N4: 1.329
- N4:N5: 1.349
- N5:C6: 1.354
- C6-B7: 1.557
- B7-O8: 1.352
- B7-O9: 1.367
- C6:C10: 1.389
- C10-C11: 1.485
- C11-S12: 1.820
- S12-C13: 1.759
- C13:C14: 1.394
- C14:C15: 1.388
- C15:C16: 1.400
- C16:C17: 1.388
- C17:N18: 1.339
- C16-C19: 1.508
- C19-C20: 1.523
- C20-C21: 1.523
- C21-C22: 1.523
- C10:C3: 1.416
- N18:C13: 1.334
- C22-C15: 1.507
- C1-H23: 1.087
- C1-H24: 1.087
- C1-H25: 1.093
- N2-H26: 1.009
- N5-H27: 1.003
- O8-H28: 0.981
- O9-H29: 0.959
- C11-H30: 1.092
- C11-H31: 1.086
- C14-H32: 1.083
- C17-H33: 1.085
- C19-H34: 1.090
- C19-H35: 1.094
- C20-H36: 1.090
- C20-H37: 1.093
- C21-H38: 1.090
- C21-H39: 1.093
- C22-H40: 1.091
- C22-H41: 1.094

angle: value (degrees)
- C1-N2-C3: 116.4
- N2-C3-N4: 122.2
- N2-C3-C10: 125.9
- N4-C3-C10: 111.8
- C3-N4-N5: 103.9
- N4-N5-C6: 114.2
- N5-C6-B7: 122.1
- N5-C6-C10: 105.2
- B7-C6-C10: 132.7
- C6-B7-O8: 122.9
- C6-B7-O9: 116.8
- O8-B7-O9: 120.3
- C6-C10-C11: 128.9
- C6-C10-C3: 104.9

CC(=O)/C(=N\c1cnno1)c1cncc(Cl)c1:

bond: length (Å)
- C1-C2: 1.499
- C2=O3: 1.208
- C2-C4: 1.525
- C4=N5: 1.286
- N5-C6: 1.372
- C6:C7: 1.360
- C7:N8: 1.370
- N8:N9: 1.254
- N9:O10: 1.443
- C4-C11: 1.473
- C11:C12: 1.395
- C12:N13: 1.335
- N13:C14: 1.329
- C14:C15: 1.396
- C15-Cl16: 1.724
- C15:C17: 1.379
- O10:C6: 1.340
- C17:C11: 1.397
- C1-H18: 1.086
- C1-H19: 1.088
- C1-H20: 1.092
- C7-H21: 1.072
- C12-H22: 1.082
- C14-H23: 1.082
- C17-H24: 1.080

angle: value (degrees)
- C1-C2-O3: 124.4
- C1-C2-C4: 117.0
- O3-C2-C4: 118.4
- C2-C4-N5: 125.5
- C2-C4-C11: 116.2
- N5-C4-C11: 118.2
- C4-N5-C6: 122.2
- N5-C6-C7: 128.2
- N5-C6-O10: 123.5
- C7-C6-O10: 108.3
- C6-C7-N8: 107.1
- C7-N8-N9: 110.9
- N8-N9-O10: 107.9
- N9-O10-C6: 105.9

O=C(C[C@@H]1CN[C@H]2CCC[C@@H]12)c1ccnc2ccccc12:

bond: length (Å)
- O1=C2: 1.215
- C2-C3: 1.513
- C3-C4: 1.527
- C4-C5: 1.523
- C5-N6: 1.455
- N6-C7: 1.469
- C7-C8: 1.528
- C8-C9: 1.527
- C9-C10: 1.529
- C10-C11: 1.538
- C2-C12: 1.502
- C12:C13: 1.375
- C13:C14: 1.410
- C14:N15: 1.310
- N15:C16: 1.365
- C16:C17: 1.416
- C17:C18: 1.369
- C18:C19: 1.411
- C19:C20: 1.371
- C20:C21: 1.420
- C11-C4: 1.541
- C21:C12: 1.429
- C11-C7: 1.556
- C21:C16: 1.422
- C3-H22: 1.090
- C3-H23: 1.092
- C4-H24: 1.093
- C5-H25: 1.101
- C5-H26: 1.090
- N6-H27: 1.011
- C7-H28: 1.095
- C8-H29: 1.089
- C8-H30: 1.093
- C9-H31: 1.089
- C9-H32: 1.091
- C10-H33: 1.092
- C10-H34: 1.090
- C11-H35: 1.091
- C13-H36: 1.080
- C14-H37: 1.083
- C17-H38: 1.080
- C18-H39: 1.081
- C19-H40: 1.081
- C20-H41: 1.077

angle: value (degrees)
- O1-C2-C3: 120.6
- O1-C2-C12: 121.1
- C3-C2-C12: 118.3
- C2-C3-C4: 112.4
- C3-C4-C5: 113.1
- C3-C4-C11: 113.8
- C5-C4-C11: 103.2
- C4-C5-N6: 101.6
- C5-N6-C7: 106.4
- N6-C7-C8: 111.4
- N6-C7-C11: 103.9
- C8-C7-C11: 105.9
- C7-C8-C9: 103.4
- C8-C9-C10: 102.5